**Geometry of COC(=O)[C@H]1NCOC[C@@H]1C(=O)CF, C8H12FNO4 (calculated, isolated molecules, Å, at the energy minimum)**

Rotational constants (GHz): 0.854, 0.657, 0.445

26
COC(=O)[C@H]1NCOC[C@@H]1C(=O)CF C8H12FNO4
C -1.3059 -1.0214 1.1242
O -1.6123 -0.0336 -2.4775
H -0.0922 -1.2506 -0.6290
C -1.0890 1.2787 -2.3612
H 4.0959 0.2440 0.1205
O 0.9531 0.9407 1.9035
C -0.2280 0.8543 -0.1784
H 3.4669 1.3094 1.4096
C -0.3478 -1.7922 2.0124
H -2.4524 -1.4991 -1.3696
N 0.0588 1.3750 -1.5019
C 3.2868 0.4153 0.8199
H -1.8678 1.9404 -1.9668
H -2.8108 0.1379 -0.7988
H -0.1376 -1.1918 2.8949
H -0.9518 1.5120 0.3071
C 0.9972 0.8269 0.7041
O 2.1120 0.5845 0.0130
H 3.1563 -0.4375 1.4803
C -0.8513 -0.5691 -0.2438
C -2.0309 -0.5087 -1.2137
F 0.8483 -2.0655 1.3696
H 0.8439 0.8772 -1.9032
O -2.4133 -0.7807 1.5511
H -0.8159 1.5881 -3.3648
H -0.8123 -2.7342 2.2986